Electron affinities of radicals, calculated (isolated molecules, 298.15 K, from a machine-learned potential, ±0.5 kcal/mol)

radical: anion | electron affinity (kcal/mol)
[O]C(=O)CC(=O)OCCO: O=C([O-])CC(=O)OCCO | 98.8
O=C(O)[CH]C(=O)OCCO: O=C(O)[CH-]C(=O)OCCO | 79.6
[O]CCOC(=O)CC(=O)O: O=C(O)CC(=O)OCC[O-] | 59.5
O=C[C](CO)CO: O=C[C-](CO)CO | 57.0
[O]CC(C=O)CO: O=CC(C[O-])CO | 67.7